Conformers, computed (isolated molecules, atoms numbered as in the SMILES, hydrogens last, from a machine-learned potential, ±0.1 kcal/mol)

CSCC(=O)C(=O)CO

{"conformer": "1", "shape": "C1-S2-C3-C4 72°; S2-C3-C4-O5 -97°; C3-C4-C6-O7 21°; C4-C6-C8-O9 -178°; C6-C8-O9-H17 -1°; hydrogen bond O9-H···O7 2.07 Å", "energy_above_the_lowest_kcal_per_mol": 0.00}
{"conformer": "2", "shape": "C1-S2-C3-C4 -109°; S2-C3-C4-O5 -106°; C3-C4-C6-O7 22°; C4-C6-C8-O9 -178°; C6-C8-O9-H17 1°; hydrogen bond O9-H···O7 2.07 Å", "energy_above_the_lowest_kcal_per_mol": 1.29}
{"conformer": "3", "shape": "C1-S2-C3-C4 70°; S2-C3-C4-O5 -102°; C3-C4-C6-O7 31°; C4-C6-C8-O9 35°; C6-C8-O9-H17 -64°; hydrogen bond O9-H···O5 2.13 Å", "energy_above_the_lowest_kcal_per_mol": 1.82}
{"conformer": "4", "shape": "C1-S2-C3-C4 -73°; S2-C3-C4-O5 93°; C3-C4-C6-O7 -8°; C4-C6-C8-O9 55°; C6-C8-O9-H17 -65°; hydrogen bond O9-H···O5 2.11 Å", "energy_above_the_lowest_kcal_per_mol": 2.54}

CSCC(=O)C(=O)COC(C)=O

{"conformer": "1", "shape": "C1-S2-C3-C4 -73°; S2-C3-C4-O5 95°; C3-C4-C6-O7 -14°; C4-C6-C8-O9 178°; C6-C8-O9-C10 -73°", "energy_above_the_lowest_kcal_per_mol": 0.00}
{"conformer": "2", "shape": "C1-S2-C3-C4 -73°; S2-C3-C4-O5 96°; C3-C4-C6-O7 -21°; C4-C6-C8-O9 178°; C6-C8-O9-C10 74°", "energy_above_the_lowest_kcal_per_mol": 0.20}
{"conformer": "3", "shape": "C1-S2-C3-C4 -72°; S2-C3-C4-O5 96°; C3-C4-C6-O7 -22°; C4-C6-C8-O9 179°; C6-C8-O9-C10 180°", "energy_above_the_lowest_kcal_per_mol": 2.13}
{"conformer": "4", "shape": "C1-S2-C3-C4 -68°; S2-C3-C4-O5 7°; C3-C4-C6-O7 10°; C4-C6-C8-O9 177°; C6-C8-O9-C10 -72°", "energy_above_the_lowest_kcal_per_mol": 2.24}
{"conformer": "5", "shape": "C1-S2-C3-C4 68°; S2-C3-C4-O5 -5°; C3-C4-C6-O7 9°; C4-C6-C8-O9 177°; C6-C8-O9-C10 -72°", "energy_above_the_lowest_kcal_per_mol": 2.41}